## Electron affinities of radicals (computed, isolated molecules, 298.15 K, from a machine-learned potential, ±0.5 kcal/mol)

| radical | anion | electron affinity (kcal/mol) |
| --- | --- | --- |
| [C]#Cc1ccccc1C(C)C | [C-]#Cc1ccccc1C(C)C | 74.0 |